**Calculated heats of reaction (isolated molecules, 298.15 K, ±3 kJ/mol)**

reaction: type | reaction enthalpy (kJ/mol) | Gibbs energy of reaction (kJ/mol) | log10 K
- CC(S)O[N+](=O)[O-] + C (methane) -> CC (ethane) + O=[N+]([O-])OCS: exchange of groups with methane | 28.1 | 24.2 | -4.2
- CC(S)O[N+](=O)[O-] + ClCl (chlorine) -> O=[N+]([O-])OC(S)CCl + Cl (hydrogen chloride): chlorination of a saturated carbon | -103.7 | -103.2 | 18.1
- CC(S)O[N+](=O)[O-] + ClCl (chlorine) -> CC(S)(Cl)O[N+](=O)[O-] + Cl (hydrogen chloride): chlorination of a saturated carbon | -100.7 | -97.1 | 17.0
- CC(S)O[N+](=O)[O-] + O (water) -> CC(O)S + O[N+](=O)[O-] (nitric acid): hydrolysis of the nitrate | 15.7 | 9.4 | -1.7
- C=C(C)C(CC=O)CCCl + Cl (hydrogen chloride) -> CC(CCl)C(CC=O)CCCl: addition of hydrogen chloride to the C=C bond | -43.6 | 5.0 | -0.9
- C=C(C)C(CC=O)CCCl + C (methane) -> C=C(C)C(C)CC=O + CCCl (chloroethane): exchange of groups with methane | 12.5 | 3.2 | -0.6
- C=C(C)C(CC=O)CCCl + CN (methylamine) -> C=C(C)C(CC=NC)CCCl + O (water): imine formation with methylamine | -21.3 | -15.1 | 2.7
- C=C(C)C(CC=O)CCCl + O (water) -> CC(C)(O)C(CC=O)CCCl: addition of water to the C=C bond | -52.8 | 0.3 | -0.1
- C=C(C)C(CC=O)CCCl + Cl (hydrogen chloride) -> CC(C)(Cl)C(CC=O)CCCl: addition of hydrogen chloride to the C=C bond | -66.4 | -16.1 | 2.8
- C=C(C)C(CC=O)CCCl + [H][H] (hydrogen) -> CC(C)C(CC=O)CCCl: hydrogenation of the C=C bond | -111.4 | -72.3 | 12.7
- C=C(C)C(CC=O)CCCl + C=CC=C (1,3-butadiene) -> CC1(C(CC=O)CCCl)CC=CCC1: Diels-Alder reaction with 1,3-butadiene | -147.4 | -78.6 | 13.8
- C=C(C)C(CC=O)CCCl + Br (hydrogen bromide) -> CC(C)(Br)C(CC=O)CCCl: addition of hydrogen bromide to the C=C bond | -70.5 | -19.8 | 3.5
- C=CC(OC)OC(=O)CC(F)(F)F + Br (hydrogen bromide) -> COC(CCBr)OC(=O)CC(F)(F)F: addition of hydrogen bromide to the C=C bond | -80.3 | -31.6 | 5.5
- C=CC(OC)OC(=O)CC(F)(F)F + Cl (hydrogen chloride) -> COC(CCCl)OC(=O)CC(F)(F)F: addition of hydrogen chloride to the C=C bond | -70.8 | -23.4 | 4.1
- C=CC(OC)OC(=O)CC(F)(F)F + ClCl (chlorine) -> C=CC(OCCl)OC(=O)CC(F)(F)F + Cl (hydrogen chloride): chlorination of a saturated carbon | -128.5 | -124.1 | 21.7
- C=CC(OC)OC(=O)CC(F)(F)F + O (water) -> COC(CCO)OC(=O)CC(F)(F)F: addition of water to the C=C bond | -47.3 | 1.6 | -0.3
- C=CC(OC)OC(=O)CC(F)(F)F + Cl (hydrogen chloride) -> COC(OC(=O)CC(F)(F)F)C(C)Cl: addition of hydrogen chloride to the C=C bond | -75.5 | -28.9 | 5.1
- C=CC(OC)OC(=O)CC(F)(F)F + BrBr (bromine) -> COC(OC(=O)CC(F)(F)F)C(Br)CBr: addition of bromine to the C=C bond | -118.1 | -65.8 | 11.5
- C=CC(OC)OC(=O)CC(F)(F)F + C=CC=C (1,3-butadiene) -> COC(OC(=O)CC(F)(F)F)C1CC=CCC1: Diels-Alder reaction with 1,3-butadiene | -176.6 | -112.7 | 19.7
- C=CC(OC)OC(=O)CC(F)(F)F + O (water) -> COC(OC(=O)CC(F)(F)F)C(C)O: addition of water to the C=C bond | -62.2 | -13.8 | 2.4
- S=C(Br)CCc1ccccc1 + C (methane) -> CCCc1ccccc1 + S=CBr: exchange of groups with methane | 39.2 | 26.4 | -4.6
- S=C(Br)CCc1ccccc1 + O[N+](=O)[O-] (nitric acid) -> O=[N+]([O-])c1cccc(CCC(=S)Br)c1 + O (water): nitration of the aromatic ring with nitric acid | -128.1 | -120.8 | 21.2
- S=C(Br)CCc1ccccc1 + C (methane) -> CCC(=S)Br + Cc1ccccc1 (toluene): exchange of groups with methane | 14.1 | -1.2 | 0.2
- S=C(Br)CCc1ccccc1 + ClCl (chlorine) -> S=C(Br)CC(Cl)c1ccccc1 + Cl (hydrogen chloride): chlorination of a saturated carbon | -119.7 | -117.0 | 20.5
- S=C(Br)CCc1ccccc1 + Cl (hydrogen chloride) -> S=C(Cl)CCc1ccccc1 + Br (hydrogen bromide): exchange of bromine for chlorine | 5.7 | 5.0 | -0.9
- S=C(Br)CCc1ccccc1 + ClCl (chlorine) -> S=C(Br)CCc1ccc(Cl)cc1 + Cl (hydrogen chloride): chlorination of the aromatic ring | -122.9 | -120.1 | 21.0
- S=C(Br)CCc1ccccc1 + ClCl (chlorine) -> S=C(Br)CCc1cccc(Cl)c1 + Cl (hydrogen chloride): chlorination of the aromatic ring | -123.6 | -120.4 | 21.1
- S=C(Br)CCc1ccccc1 + ClCl (chlorine) -> S=C(Br)C(Cl)Cc1ccccc1 + Cl (hydrogen chloride): chlorination of a saturated carbon | -114.1 | -111.3 | 19.5